**Computed vibrations of CS[C@H]1CNC[C@H](C(=O)N[C@@H]2SCC[C@@H]3CCN[C@@H]32)C1, C14H25N3OS2 (isolated molecules, harmonic)**

Vibrational wavenumbers, cm⁻¹: 9, 19, 31, 36, 49, 69, 89, 132, 145, 165, 172, 186, 194, 219, 251, 264, 272, 284, 319, 328, 370, 377, 386, 441, 475, 480, 534, 561, 596, 640, 657, 693, 707, 720, 739, 751, 760, 773, 788, 828, 837, 865, 890, 911, 917, 931, 946, 960, 968, 972, 983, 989, 995, 1022, 1033, 1046, 1061, 1079, 1089, 1110, 1116, 1122, 1148, 1163, 1167, 1168, 1201, 1207, 1221, 1227, 1239, 1251, 1275, 1276, 1298, 1298, 1310, 1312, 1317, 1325, 1344, 1345, 1349, 1354, 1356, 1369, 1372, 1379, 1406, 1411, 1430, 1472, 1474, 1477, 1486, 1487, 1490, 1492, 1500, 1506, 1516, 1525, 1538, 1738, 2925, 2972, 3000, 3026, 3034, 3036, 3039, 3046, 3047, 3056, 3060, 3065, 3073, 3080, 3085, 3090, 3092, 3095, 3109, 3116, 3125, 3142, 3482, 3546, 3617
Zero-point energy: 246.6 kcal/mol
Entropy at 298.15 K (vibrations below 60 cm^-1 counted as 60): 617.1 J/(mol K)
Rotational constants (GHz): 0.606, 0.119, 0.115